Computed enthalpies of homolysis (isolated molecules, 298.15 K, some bonds left out, ±1.9 kJ/mol):

SCC=NCS

bond: radicals formed | enthalpy of homolysis (kJ/mol)
- C-H: SC[C]=NCS + [H] (hydrogen atom) | 415
- S-H: [S]CC=NCS + [H] (hydrogen atom) | 368
- S-H: [S]CN=CCS + [H] (hydrogen atom) | 366
- C-C: [CH2]S + [CH]=NCS | 356
- C-H: S[CH]C=NCS + [H] (hydrogen atom) | 353
- C-H: S[CH]N=CCS + [H] (hydrogen atom) | 346
- C-N: [N]=CCS + [CH2]S | 291
- C-S: [SH] (sulfanyl radical) + [CH2]C=NCS | 266
- C-S: [CH2]N=CCS + [SH] (sulfanyl radical) | 261

Cc1cocc1Cl

- C-H: Cc1co[c]c1Cl + [H] (hydrogen atom) | 507
- C-H: Cc1[c]occ1Cl + [H] (hydrogen atom) | 502
- C-C: [CH3] (methyl radical) + Clc1[c]coc1 | 473
- C-Cl: Cc1[c]coc1 + [Cl] (chlorine atom) | 425
- C-H: [CH2]c1cocc1Cl + [H] (hydrogen atom) | 381

CC(=O)OCCCN

- C-H: CC(=O)OC[CH]CN + [H] (hydrogen atom) | 420
- N-H: CC(=O)OCCC[NH] + [H] (hydrogen atom) | 417
- C-O: C[C]=O (acetyl radical) + NCCC[O] | 416
- C-H: [CH2]C(=O)OCCCN + [H] (hydrogen atom) | 412
- C-H: CC(=O)O[CH]CCN + [H] (hydrogen atom) | 410
- C-C: [CH3] (methyl radical) + NCCCO[C]=O | 391
- C-H: CC(=O)OCC[CH]N + [H] (hydrogen atom) | 385
- C-C: [CH2]OC(C)=O + [CH2]CN | 376
- C-O: CC([O])=O + [CH2]CCN | 374
- C-N: [CH2]CCOC(C)=O + [NH2] (amino radical) | 360
- C-C: [CH2]COC(C)=O + [CH2]N | 349

COC(=S)CS(C)(=O)=O

- C-H: [CH2]S(=O)(=O)CC(=S)OC + [H] (hydrogen atom) | 437
- C-H: [CH2]OC(=S)CS(C)(=O)=O + [H] (hydrogen atom) | 417
- C-O: C[O] (methoxy radical) + CS(=O)(=O)C[C]=S | 401
- C-H: COC(=S)[CH]S(C)(=O)=O + [H] (hydrogen atom) | 399
- C-C: CO[C]=S + [CH2]S(C)(=O)=O | 380
- C-S: COC(=S)C[S](=O)=O + [CH3] (methyl radical) | 306
- C-O: [CH3] (methyl radical) + CS(=O)(=O)CC([O])=S | 270
- C-S: [CH2]C(=S)OC + C[S](=O)=O | 248

CC(C)C1C(C)C1F

- C-F: CC(C)C1[CH]C1C + [F] (fluorine atom) | 500
- C-H: CC(C)C1[C](F)C1C + [H] (hydrogen atom) | 445
- C-H: CC(C)[C]1C(C)C1F + [H] (hydrogen atom) | 443
- C-H: C[C]1C(F)C1C(C)C + [H] (hydrogen atom) | 440
- C-H: [CH2]C(C)C1C(C)C1F + [H] (hydrogen atom) | 426
- C-H: [CH2]C1C(F)C1C(C)C + [H] (hydrogen atom) | 412
- C-C: CC(C)C1[CH]C1F + [CH3] (methyl radical) | 411
- C-C: C[CH]C (isopropyl radical) + CC1[CH]C1F | 405
- C-H: C[C](C)C1C(C)C1F + [H] (hydrogen atom) | 401
- C-C: [CH3] (methyl radical) + C[CH]C1C(C)C1F | 363

CSc1ccc(F)nn1

- C-F: CSc1cc[c]nn1 + [F] (fluorine atom) | 523
- C-H: CSc1c[c]c(F)nn1 + [H] (hydrogen atom) | 474
- C-H: CSc1[c]cc(F)nn1 + [H] (hydrogen atom) | 470
- C-H: [CH2]Sc1ccc(F)nn1 + [H] (hydrogen atom) | 399
- C-S: C[S] + Fc1cc[c]nn1 | 362
- C-S: [CH3] (methyl radical) + Fc1ccc([S])nn1 | 314

CN(C)COO

- C-H: [CH2]N(C)COO + [H] (hydrogen atom) | 390
- O-H: CN(C)CO[O] + [H] (hydrogen atom) | 357
- C-N: [CH3] (methyl radical) + C[N]COO | 335
- C-O: [CH2]N(C)C + [O]O | 280
- O-O: CN(C)C[O] + [OH] (hydroxyl radical) | 187

O=CC1C=CNC=C1

- C-H: O=CC1[C]=CNC=C1 + [H] (hydrogen atom) | 476
- C-H: O=CC1C=[C]NC=C1 + [H] (hydrogen atom) | 469
- C-H: O=[C]C1C=CNC=C1 + [H] (hydrogen atom) | 372
- N-H: O=CC1C=C[N]C=C1 + [H] (hydrogen atom) | 347
- C-H: O=C[C]1C=CNC=C1 + [H] (hydrogen atom) | 250
- C-C: [CH]=O (formyl radical) + [CH]1C=CNC=C1 | 232